Enthalpies of homolysis (calculated, isolated molecules, 298.15 K, some bonds left out, ±0.02 eV)

**C(=Nc1ccno1)C1CCCCN1**

bond	radicals formed	enthalpy of homolysis (eV)
C-C	[CH]=Nc1ccno1 + [CH]1CCCCN1	3.783
C-H	[CH]1CCCC(C=Nc2ccno2)N1 + [H] (hydrogen atom)	4.006
N-H	C(=Nc1ccno1)C1CCCC[N]1 + [H] (hydrogen atom)	4.126
C-N	[N]=CC1CCCCN1 + [c]1ccno1	4.281
C-H	[CH]1CCNC(C=Nc2ccno2)C1 + [H] (hydrogen atom)	4.283
C-H	[C](=Nc1ccno1)C1CCCCN1 + [H] (hydrogen atom)	4.355
C-H	[CH]1CCC(C=Nc2ccno2)NC1 + [H] (hydrogen atom)	4.365
C-H	[CH]1CCCNC1C=Nc1ccno1 + [H] (hydrogen atom)	4.372
C-H	[c]1cc(N=CC2CCCCN2)on1 + [H] (hydrogen atom)	5.055
C-H	[c]1cnoc1N=CC1CCCCN1 + [H] (hydrogen atom)	5.293

**C(=Nc1cn[nH]c1)c1ccccn1**

bond	radicals formed	enthalpy of homolysis (eV)
C-N	[N]=Cc1ccccn1 + [c]1cn[nH]c1	4.286
N-H	C1=N[N]C=C1N=Cc1ccccn1 + [H] (hydrogen atom)	4.369
C-H	[C](=Nc1cn[nH]c1)c1ccccn1 + [H] (hydrogen atom)	4.381
C-C	[CH]=Nc1cn[nH]c1 + [c]1ccccn1	4.470
C-H	[c]1cccc(C=Nc2cn[nH]c2)n1 + [H] (hydrogen atom)	4.663
C-H	[c]1ccnc(C=Nc2cn[nH]c2)c1 + [H] (hydrogen atom)	4.855
C-H	[c]1ccc(C=Nc2cn[nH]c2)nc1 + [H] (hydrogen atom)	4.921
C-H	[c]1cccnc1C=Nc1cn[nH]c1 + [H] (hydrogen atom)	4.966
C-H	[c]1n[nH]cc1N=Cc1ccccn1 + [H] (hydrogen atom)	5.052
C-H	[c]1[nH]ncc1N=Cc1ccccn1 + [H] (hydrogen atom)	5.226

**C(=Nc1ncno1)c1ccncc1**

bond	radicals formed	enthalpy of homolysis (eV)
C-N	[N]=Cc1ccncc1 + [c]1ncno1	4.435
C-H	[C](=Nc1ncno1)c1ccncc1 + [H] (hydrogen atom)	4.461
C-H	[c]1cc(C=Nc2ncno2)ccn1 + [H] (hydrogen atom)	4.673
C-C	[CH]=Nc1ncno1 + [c]1ccncc1	4.791
C-H	[c]1cnccc1C=Nc1ncno1 + [H] (hydrogen atom)	4.938
C-H	[c]1noc(N=Cc2ccncc2)n1 + [H] (hydrogen atom)	5.134

**C(=Nc1nnno1)N1COC(CC2Cc3csnc3C2)C1**

bond	radicals formed	enthalpy of homolysis (eV)
C-H	[CH]1c2csnc2CC1CC1CN(C=Nc2nnno2)CO1 + [H] (hydrogen atom)	3.827
C-C	[CH2]C1CN(C=Nc2nnno2)CO1 + [CH]1Cc2csnc2C1	3.831
C-C	[CH]1CN(C=Nc2nnno2)CO1 + [CH2]C1Cc2csnc2C1	3.861
C-H	[CH]1c2nscc2CC1CC1CN(C=Nc2nnno2)CO1 + [H] (hydrogen atom)	3.885
C-H	[CH]1OC(CC2Cc3csnc3C2)CN1C=Nc1nnno1 + [H] (hydrogen atom)	3.987
C-H	[CH]1C(CC2Cc3csnc3C2)OCN1C=Nc1nnno1 + [H] (hydrogen atom)	4.021
C-H	C(=Nc1nnno1)N1CO[C](CC2Cc3csnc3C2)C1 + [H] (hydrogen atom)	4.156
C-H	C(=Nc1nnno1)N1COC(C[C]2Cc3csnc3C2)C1 + [H] (hydrogen atom)	4.158
C-H	[CH](C1Cc2csnc2C1)C1CN(C=Nc2nnno2)CO1 + [H] (hydrogen atom)	4.328
C-N	[CH]=Nc1nnno1 + c1snc2c1CC(CC1C[N]CO1)C2	4.385
C-H	[C](=Nc1nnno1)N1COC(CC2Cc3csnc3C2)C1 + [H] (hydrogen atom)	4.521
C-H	[c]1snc2c1CC(CC1CN(C=Nc3nnno3)CO1)C2 + [H] (hydrogen atom)	5.070

**C(=Nc1nnsn1)C1CCCC1**

bond	radicals formed	enthalpy of homolysis (eV)
C-H	C(=Nc1nnsn1)[C]1CCCC1 + [H] (hydrogen atom)	3.452
C-C	[CH]=Nc1nnsn1 + [CH]1CCCC1	3.989
C-N	[N]=CC1CCCC1 + [c]1nnsn1	4.177
C-H	[CH]1CCCC1C=Nc1nnsn1 + [H] (hydrogen atom)	4.200
C-H	[CH]1CCC(C=Nc2nnsn2)C1 + [H] (hydrogen atom)	4.201
C-H	[C](=Nc1nnsn1)C1CCCC1 + [H] (hydrogen atom)	4.320